# Enthalpies of homolysis of C=C(CN)COC=CCC(=O)O, computed (isolated molecules, 298.15 K, machine-learned potential, ±0.5 kcal/mol)

bond: radicals formed; enthalpy of homolysis (kcal/mol)
C-O: [CH2]C(=C)CN + [O]C=CCC(=O)O; 49.5
C-N: [CH2]C(=C)COC=CCC(=O)O + amino radical ([NH2]); 73.1
C-C: [CH2]C=COCC(=C)CN + O=[C]O; 76.9
C-H: C=C([CH]N)COC=CCC(=O)O + hydrogen atom ([H]); 79.2
C-H: C=C(CN)COC=C[CH]C(=O)O + hydrogen atom ([H]); 80.5
C-H: C=C([CH]OC=CCC(=O)O)CN + hydrogen atom ([H]); 84.9
C-C: C=[C]COC=CCC(=O)O + [CH2]N; 93.0
C-C: C=[C]CN + [CH2]OC=CCC(=O)O; 96.6
C-C: [CH]=COCC(=C)CN + [CH2]C(=O)O; 98.0
C-O: C=C(CN)C[O] + [CH]=CCC(=O)O; 100.3
N-H: C=C(C[NH])COC=CCC(=O)O + hydrogen atom ([H]); 101.0
C-H: C=C(CN)CO[C]=CCC(=O)O + hydrogen atom ([H]); 107.1
O-H: C=C(CN)COC=CCC([O])=O + hydrogen atom ([H]); 108.9
C-O: C=C(CN)COC=CC[C]=O + hydroxyl radical ([OH]); 109.1
C-H: C=C(CN)COC=[C]CC(=O)O + hydrogen atom ([H]); 109.7
C-H: [CH]=C(CN)COC=CCC(=O)O + hydrogen atom ([H]); 112.0